**Enthalpies of homolysis (calculated, gas phase, 298.15 K, from a machine-learned potential, ±0.4 kcal/mol)**

**CC(=O)ONCc1cccs1**

| bond | radicals formed | enthalpy of homolysis (kcal/mol) |
| --- | --- | --- |
| N-O | CC([O])=O + [NH]Cc1cccs1 | 58.3 |
| C-N | CC(=O)O[NH] + [CH2]c1cccs1 | 60.7 |
| C-O | C[C]=O (acetyl radical) + [O]NCc1cccs1 | 70.0 |
| C-H | CC(=O)ON[CH]c1cccs1 + [H] (hydrogen atom) | 84.6 |
| N-H | CC(=O)O[N]Cc1cccs1 + [H] (hydrogen atom) | 88.9 |
| C-C | [CH3] (methyl radical) + O=[C]ONCc1cccs1 | 94.7 |
| C-H | [CH2]C(=O)ONCc1cccs1 + [H] (hydrogen atom) | 98.7 |
| C-C | [CH2]NOC(C)=O + [c]1cccs1 | 104.3 |
| C-H | CC(=O)ONCc1[c]ccs1 + [H] (hydrogen atom) | 115.4 |
| C-H | CC(=O)ONCc1c[c]cs1 + [H] (hydrogen atom) | 115.4 |
| C-H | CC(=O)ONCc1cc[c]s1 + [H] (hydrogen atom) | 117.7 |

**CC(=O)ONCc1ccncc1**

| bond | radicals formed | enthalpy of homolysis (kcal/mol) |
| --- | --- | --- |
| N-O | CC([O])=O + [NH]Cc1ccncc1 | 56.9 |
| C-N | CC(=O)O[NH] + [CH2]c1ccncc1 | 63.6 |
| C-O | C[C]=O (acetyl radical) + [O]NCc1ccncc1 | 69.9 |
| C-H | CC(=O)ON[CH]c1ccncc1 + [H] (hydrogen atom) | 85.8 |
| N-H | CC(=O)O[N]Cc1ccncc1 + [H] (hydrogen atom) | 88.5 |
| C-C | [CH3] (methyl radical) + O=[C]ONCc1ccncc1 | 94.9 |
| C-C | [CH2]NOC(C)=O + [c]1ccncc1 | 98.4 |
| C-H | [CH2]C(=O)ONCc1ccncc1 + [H] (hydrogen atom) | 98.9 |
| C-H | CC(=O)ONCc1c[c]ncc1 + [H] (hydrogen atom) | 107.0 |
| C-H | CC(=O)ONCc1[c]cncc1 + [H] (hydrogen atom) | 113.1 |

**CCCNOC(C)=O**

| bond | radicals formed | enthalpy of homolysis (kcal/mol) |
| --- | --- | --- |
| N-O | CCC[NH] + CC([O])=O | 56.6 |
| C-O | CCCN[O] + C[C]=O (acetyl radical) | 68.7 |
| C-N | [CH2]CC + CC(=O)O[NH] | 75.2 |
| C-C | [CH2]C (ethyl radical) + [CH2]NOC(C)=O | 85.2 |
| N-H | CCC[N]OC(C)=O + [H] (hydrogen atom) | 87.5 |
| C-C | [CH3] (methyl radical) + [CH2]CNOC(C)=O | 90.0 |
| C-C | CCCNO[C]=O + [CH3] (methyl radical) | 94.2 |
| C-H | CC[CH]NOC(C)=O + [H] (hydrogen atom) | 95.6 |
| C-H | [CH2]C(=O)ONCCC + [H] (hydrogen atom) | 98.6 |
| C-H | C[CH]CNOC(C)=O + [H] (hydrogen atom) | 99.0 |
| C-H | [CH2]CCNOC(C)=O + [H] (hydrogen atom) | 101.4 |

**COCCNOC(C)=O**

| bond | radicals formed | enthalpy of homolysis (kcal/mol) |
| --- | --- | --- |
| N-O | COCC[NH] + CC([O])=O | 57.0 |
| C-O | COCCN[O] + C[C]=O (acetyl radical) | 68.5 |
| C-N | [CH2]COC + CC(=O)O[NH] | 76.1 |
| C-C | [CH2]OC + [CH2]NOC(C)=O | 83.2 |
| C-O | [CH3] (methyl radical) + CC(=O)ONCC[O] | 83.7 |
| C-O | C[O] (methoxy radical) + [CH2]CNOC(C)=O | 86.5 |
| N-H | COCC[N]OC(C)=O + [H] (hydrogen atom) | 88.2 |
| C-C | COCCNO[C]=O + [CH3] (methyl radical) | 93.9 |
| C-H | CO[CH]CNOC(C)=O + [H] (hydrogen atom) | 94.0 |
| C-H | COC[CH]NOC(C)=O + [H] (hydrogen atom) | 96.2 |
| C-H | [CH2]OCCNOC(C)=O + [H] (hydrogen atom) | 96.8 |
| C-H | [CH2]C(=O)ONCCOC + [H] (hydrogen atom) | 98.8 |

**CC(C)(C)CO**

| bond | radicals formed | enthalpy of homolysis (kcal/mol) |
| --- | --- | --- |
| C-C | C[C](C)C (tert-butyl radical) + [CH2]O | 84.2 |
| C-C | [CH3] (methyl radical) + C[C](C)CO | 87.7 |
| C-O | [CH2]C(C)(C)C + [OH] (hydroxyl radical) | 94.9 |
| C-H | CC(C)(C)[CH]O + [H] (hydrogen atom) | 95.7 |
| C-H | [CH2]C(C)(C)CO + [H] (hydrogen atom) | 101.7 |
| O-H | CC(C)(C)C[O] + [H] (hydrogen atom) | 104.0 |

**CC(C)CO**

| bond | radicals formed | enthalpy of homolysis (kcal/mol) |
| --- | --- | --- |
| C-C | C[CH]C (isopropyl radical) + [CH2]O | 85.0 |
| C-C | [CH3] (methyl radical) + C[CH]CO | 88.7 |
| C-O | [CH2]C(C)C + [OH] (hydroxyl radical) | 94.4 |
| C-H | CC(C)[CH]O + [H] (hydrogen atom) | 95.2 |
| C-H | C[C](C)CO + [H] (hydrogen atom) | 97.1 |
| C-H | [CH2]C(C)CO + [H] (hydrogen atom) | 101.5 |
| O-H | CC(C)C[O] + [H] (hydrogen atom) | 104.5 |

**CN(C)CO**

| bond | radicals formed | enthalpy of homolysis (kcal/mol) |
| --- | --- | --- |
| C-N | [CH3] (methyl radical) + C[N]CO | 79.3 |
| C-N | C[N]C + [CH2]O | 80.8 |
| C-O | [CH2]N(C)C + [OH] (hydroxyl radical) | 90.2 |
| C-H | [CH2]N(C)CO + [H] (hydrogen atom) | 91.8 |
| C-H | CN(C)[CH]O + [H] (hydrogen atom) | 93.7 |
| O-H | CN(C)C[O] + [H] (hydrogen atom) | 104.8 |

**CS(=O)(=O)CO**

| bond | radicals formed | enthalpy of homolysis (kcal/mol) |
| --- | --- | --- |
| C-S | C[S](=O)=O + [CH2]O | 68.9 |
| C-S | [CH3] (methyl radical) + O=[S](=O)CO | 72.1 |
| C-H | CS(=O)(=O)[CH]O + [H] (hydrogen atom) | 93.9 |
| C-O | [CH2]S(C)(=O)=O + [OH] (hydroxyl radical) | 97.1 |
| C-H | [CH2]S(=O)(=O)CO + [H] (hydrogen atom) | 104.8 |
| O-H | CS(=O)(=O)C[O] + [H] (hydrogen atom) | 109.6 |